Calculated positions (Å), relaxed molecules. Atoms in no particular order

O1: at (-1.147, -2.412, -1.882)
H2: at (-1.373, -0.152, -0.196)
C3: at (0.706, 0.371, -0.212)
H4: at (-0.334, 2.354, 1.522)
N5: at (0.674, -1.142, 1.589)
O6: at (-0.085, -0.671, -2.762)
C7: at (-0.234, -1.659, 0.704)
O8: at (1.943, 0.756, 1.867)
H9: at (-1.305, 2.921, 0.352)
H10: at (1.520, 0.162, -0.909)
H11: at (0.908, -1.588, 2.461)
C12: at (-0.513, -1.242, -1.798)
H13: at (1.159, 2.460, -0.265)
H14: at (-0.135, 1.954, -1.353)
N15: at (-0.759, 2.121, 0.633)
H16: at (-1.301, -2.761, -0.984)
O17: at (-0.795, -2.730, 0.804)
C18: at (-0.416, -0.645, -0.405)
C19: at (1.213, 0.080, 1.190)
C20: at (0.276, 1.823, -0.354)

Bonds of each atom but hydrogen, with their lengths:
O1: C12 1.333, H16 0.976
C3: H10 1.092, C18 1.526, C19 1.519, C20 1.521
N5: C7 1.369, H11 1.007, C19 1.394
O6: C12 1.199
C7: N5 1.369, O17 1.213, C18 1.514
O8: C19 1.203
C12: O1 1.333, O6 1.199, C18 1.519
N15: H4 1.013, H9 1.009, C20 1.461
O17: C7 1.213
C18: H2 1.097, C3 1.526, C7 1.514, C12 1.519
C19: C3 1.519, N5 1.394, O8 1.203
C20: C3 1.521, H13 1.092, H14 1.088, N15 1.461

Double bonds: O6=C12, C7=O17, O8=C19

SMILES: NC[C@H]1C(=O)NC(=O)[C@@H]1C(=O)O

Atoms in the order of the SMILES: N15, C20, C3, C19, O8, N5, C7, O17, C18, C12, O6, O1


C1: at (0.029, 0.218, -0.501)
N2: at (1.400, -1.291, -1.044)
C3: at (1.744, -2.723, 0.882)
N4: at (1.408, -2.952, 2.172)
H5: at (-0.274, -0.463, 1.599)
H6: at (1.820, -3.738, 2.638)
C7: at (-1.051, 2.243, -1.672)
C8: at (1.100, -1.558, 0.244)
C9: at (-1.987, 3.204, -1.177)
H10: at (0.751, -2.374, 2.657)
O11: at (2.529, -3.416, 0.258)
C12: at (-2.242, 2.857, 0.107)
H13: at (-2.411, 4.038, -1.707)
N14: at (0.768, -0.221, -1.525)
H15: at (-2.869, 3.269, 0.875)
H16: at (-0.609, 2.186, -2.650)
H17: at (2.037, -1.823, -1.611)
C18: at (0.198, -0.590, 0.642)
O19: at (-1.533, 1.748, 0.454)
C20: at (-0.811, 1.387, -0.644)

Bonds of each atom but hydrogen, with their lengths:
C1: N14 1.337, C18 1.410, C20 1.447
N2: C8 1.349, N14 1.333, H17 1.005
C3: N4 1.353, C8 1.476, O11 1.219
N4: C3 1.353, H6 1.002, H10 1.000
C7: C9 1.430, H16 1.075, C20 1.359
C8: N2 1.349, C3 1.476, C18 1.382
C9: C7 1.430, C12 1.354, H13 1.075
O11: C3 1.219
C12: C9 1.354, H15 1.074, O19 1.361
N14: C1 1.337, N2 1.333
C18: C1 1.410, H5 1.075, C8 1.382
O19: C12 1.361, C20 1.363
C20: C1 1.447, C7 1.359, O19 1.363

Double bond: C3=O11
Aromatic bonds: C1:N14, C1:C18, N2:C8, N2:N14, C7:C9, C7:C20, C8:C18, C9:C12, C12:O19, O19:C20

SMILES: NC(=O)c1cc(-c2ccco2)n[nH]1

Atoms in the order of the SMILES: N4, C3, O11, C8, C18, C1, C20, C7, C9, C12, O19, N14, N2


H1: at (-0.073, 1.837, 0.358)
H2: at (0.979, 0.457, -2.315)
N3: at (-0.421, 0.912, 0.529)
H4: at (-3.582, -0.499, 1.959)
N5: at (-3.017, -1.167, 1.457)
H6: at (-2.883, -1.997, 2.011)
H7: at (-0.532, -2.311, 0.386)
C8: at (-0.681, -1.255, 0.521)
O9: at (1.649, 1.990, -1.081)
H10: at (2.311, -0.013, 0.374)
N11: at (-1.658, 0.723, 1.051)
H12: at (2.731, 0.487, -2.016)
H13: at (1.780, -1.299, -0.700)
C14: at (0.197, -0.240, 0.200)
H15: at (1.694, 2.591, -1.826)
C16: at (1.570, -0.278, -0.383)
C17: at (1.749, 0.652, -1.566)
C18: at (-1.813, -0.592, 1.045)

Bonds of each atom but hydrogen, with their lengths:
N3: H1 1.003, N11 1.356, C14 1.348
N5: H4 1.009, H6 1.007, C18 1.396
C8: H7 1.075, C14 1.380, C18 1.413
O9: H15 0.958, C17 1.427
N11: N3 1.356, C18 1.324
C14: N3 1.348, C8 1.380, C16 1.492
C16: H10 1.092, H13 1.090, C14 1.492, C17 1.515
C17: H2 1.092, O9 1.427, H12 1.093, C16 1.515
C18: N5 1.396, C8 1.413, N11 1.324

Aromatic bonds: N3:N11, N3:C14, C8:C14, C8:C18, N11:C18

SMILES: Nc1cc(CCO)[nH]n1

Atoms in the order of the SMILES: N5, C18, C8, C14, C16, C17, O9, N3, N11


H1: at (0.536, 2.211, -2.964)
H2: at (0.876, -2.217, -2.231)
H3: at (-1.778, 1.266, -1.112)
H4: at (-1.836, 1.341, -2.873)
H5: at (0.648, 2.162, -1.204)
H6: at (-2.203, -0.174, -2.036)
H7: at (1.845, 1.314, -2.181)
C8: at (1.009, -2.280, 1.152)
C9: at (0.166, -0.169, 0.364)
H10: at (1.514, -3.707, -0.363)
H11: at (-2.126, 3.187, 1.816)
C12: at (1.135, -2.716, -0.158)
C13: at (-0.938, 1.487, 2.739)
H14: at (0.079, -0.220, -3.023)
H15: at (-0.187, 0.536, 4.477)
C16: at (0.790, 1.577, -2.114)
C17: at (-1.571, 2.396, 2.256)
H18: at (-0.203, 0.825, 0.568)
C19: at (0.293, -0.592, -0.958)
H20: at (0.857, -1.301, 3.533)
C21: at (-1.567, 0.711, -2.026)
C22: at (0.776, -1.876, -1.207)
H23: at (1.289, -2.931, 1.970)
C24: at (-0.089, 0.328, -2.094)
C25: at (-0.220, 0.450, 3.398)
C26: at (0.512, -1.000, 1.433)
C27: at (0.392, -0.612, 2.838)

Bonds of each atom but hydrogen, with their lengths:
C8: C12 1.386, H23 1.082, C26 1.402
C9: H18 1.080, C19 1.394, C26 1.398
C12: C8 1.386, H10 1.081, C22 1.391
C13: C17 1.208, C25 1.423
C16: H1 1.090, H5 1.091, H7 1.089, C24 1.527
C17: H11 1.062, C13 1.208
C19: C9 1.394, C22 1.394, C24 1.511
C21: H3 1.090, H4 1.089, H6 1.090, C24 1.528
C22: H2 1.084, C12 1.391, C19 1.394
C24: H14 1.092, C16 1.527, C19 1.511, C21 1.528
C25: C13 1.423, H15 1.083, C27 1.348
C26: C8 1.402, C9 1.398, C27 1.463
C27: H20 1.083, C25 1.348, C26 1.463

Double bond: C25=C27
Triple bond: C13#C17
Aromatic bonds: C8:C12, C8:C26, C9:C19, C9:C26, C12:C22, C19:C22

C25=C27 Z: C13 and C26 on the same side

SMILES: C#C/C=C\c1cccc(C(C)C)c1

Atoms in the order of the SMILES: C17, C13, C25, C27, C26, C8, C12, C22, C19, C24, C21, C16, C9